Calculated acidities (gas phase, 298.15 K, ±0.02 eV)

COC1CC(Cl)CCC1=O:

ion formed,atom,deprotonation enthalpy (eV)
COC1CC(Cl)C[CH-]C1=O,C,15.511
CO[C-]1CC(Cl)CCC1=O,C,15.534

COC1CC(F)CCC1=O:

ion formed,atom,deprotonation enthalpy (eV)
COC1CC(F)C[CH-]C1=O,C,15.546
CO[C-]1CC(F)CCC1=O,C,15.611

COC1CC(N(C)C)CCC1=O:

ion formed,atom,deprotonation enthalpy (eV)
COC1CC(N(C)C)C[CH-]C1=O,C,15.751
CO[C-]1CC(N(C)C)CCC1=O,C,15.803

COC1CC(OC(C)=O)CCC1=O:

ion formed,atom,deprotonation enthalpy (eV)
COC1CC(OC(C)=O)C[CH-]C1=O,C,15.600
CO[C-]1CC(OC(C)=O)CCC1=O,C,15.626
[CH2-]C(=O)OC1CCC(=O)C(OC)C1,C,15.873

COC1CC(S)CCC1=O:

ion formed,atom,deprotonation enthalpy (eV)
COC1CC([S-])CCC1=O,S,14.838
COC1CC(S)C[CH-]C1=O,C,15.612
CO[C-]1CC(S)CCC1=O,C,15.638

COC1CCC(=O)C(C(C)(C)C)C1:

ion formed,atom,deprotonation enthalpy (eV)
COC1CCC(=O)[C-](C(C)(C)C)C1,C,15.714
COC1C[CH-]C(=O)C(C(C)(C)C)C1,C,15.841

COC1CCC(=O)C(C(C)=O)C1:

ion formed,atom,deprotonation enthalpy (eV)
COC1CCC(=O)[C-](C(C)=O)C1,C,14.708
COC1C[CH-]C(=O)C(C(C)=O)C1,C,15.426
[CH2-]C(=O)C1CC(OC)CCC1=O,C,15.470

COC1CCC(=O)C(C(N)=O)C1:

ion formed,atom,deprotonation enthalpy (eV)
COC1CCC(=O)[C-](C(N)=O)C1,C,14.751
COC1C[CH-]C(=O)C(C(N)=O)C1,C,15.235
COC1CCC(=O)C(C([NH-])=O)C1,N,15.315